# Computed reaction enthalpies from bond strengths (isolated molecules, 298.15 K, bond dissociation enthalpies in kJ/mol, from a machine-learned potential, ±1.8 kJ/mol)

N#CCBCCl + F -> N#CCBCF + Cl; broken C-Cl in N#CCBCCl 316, F-H in F 570; formed C-F in N#CCBCF 421, Cl-H in Cl 431; ΔH 886 - 852 = 34 kJ/mol